Computed electron affinities of radicals (isolated molecules, 298.15 K, from a machine-learned potential, ±0.5 kcal/mol)

radical	anion	electron affinity (kcal/mol)
[CH2]C(=O)CCC(=O)CO	[CH2-]C(=O)CCC(=O)CO	58.9
CC(=O)[CH]CC(=O)CO	CC(=O)[CH-]CC(=O)CO	61.3
CC(=O)C[CH]C(=O)CO	CC(=O)C[CH-]C(=O)CO	58.7
CC(=O)CCC(=O)[CH]O	CC(=O)CCC(=O)[CH-]O	38.7
CC(=O)CCC(=O)C[O]	CC(=O)CCC(=O)C[O-]	55.3